## Conformers (calculated, gas phase, atoms numbered as in the SMILES, hydrogens last, machine-learned potential, ±0.1 kcal/mol)

### CSCOC(=O)[C@@H](O)F

| conformer | shape | ΔE (kcal/mol) |
| --- | --- | --- |
| 1 | C1-S2-C3-O4 -82°; S2-C3-O4-C5 97°; C3-O4-C5-O6 -2°; O4-C5-C7-O8 159°; C5-C7-O8-H16 30°; hydrogen bond O8-H···O6 2.18 Å | 0.00 |
| 2 | C1-S2-C3-O4 70°; S2-C3-O4-C5 -179°; C3-O4-C5-O6 -3°; O4-C5-C7-O8 162°; C5-C7-O8-H16 28°; hydrogen bond O8-H···O6 2.16 Å | 0.34 |
| 3 | C1-S2-C3-O4 74°; S2-C3-O4-C5 -167°; C3-O4-C5-O6 1°; O4-C5-C7-O8 -35°; C5-C7-O8-H16 44° | 2.38 |

### C=C[C@@H](NC(C)=O)OC(=O)COc1ccccc1

| conformer | shape | ΔE (kcal/mol) |
| --- | --- | --- |
| 1 | C1-C2-C3-N4 130°; C2-C3-N4-C5 -161°; C3-N4-C5-C6 -172°; C2-C3-O8-C9 85°; C3-O8-C9-O10 4° | 0.00 |
| 2 | C1-C2-C3-N4 128°; C2-C3-N4-C5 -170°; C3-N4-C5-C6 -178°; C2-C3-O8-C9 103°; C3-O8-C9-O10 -12° | 0.14 |
| 3 | C1-C2-C3-N4 -115°; C2-C3-N4-C5 -156°; C3-N4-C5-C6 15°; C2-C3-O8-C9 115°; C3-O8-C9-O10 1° | 0.37 |
| 4 | C1-C2-C3-N4 18°; C2-C3-N4-C5 -158°; C3-N4-C5-C6 -174°; C2-C3-O8-C9 84°; C3-O8-C9-O10 -7° | 1.75 |
| 5 | C1-C2-C3-N4 114°; C2-C3-N4-C5 54°; C3-N4-C5-C6 170°; C2-C3-O8-C9 166°; C3-O8-C9-O10 -1° | 1.87 |